Computed vibrations (isolated molecules, harmonic)

**c1ccc(OC[C@H]2NCC[C@@H]3CCCCNC[C@H]32)nc1, C16H25N3O**

Vibrational wavenumbers, cm⁻¹: 26, 33, 44, 83, 105, 113, 159, 177, 197, 211, 231, 238, 276, 282, 302, 326, 368, 380, 418, 428, 454, 476, 502, 511, 533, 539, 612, 623, 642, 647, 718, 748, 763, 792, 794, 807, 816, 855, 878, 882, 903, 913, 933, 947, 973, 979, 980, 1004, 1005, 1010, 1030, 1051, 1059, 1070, 1082, 1089, 1105, 1122, 1124, 1138, 1153, 1159, 1170, 1190, 1195, 1202, 1217, 1253, 1265, 1272, 1284, 1288, 1298, 1303, 1315, 1320, 1327, 1336, 1345, 1347, 1370, 1377, 1378, 1381, 1392, 1398, 1408, 1416, 1417, 1425, 1471, 1481, 1487, 1489, 1493, 1498, 1500, 1506, 1512, 1518, 1533, 1537, 1621, 1649, 2946, 2990, 3005, 3007, 3010, 3017, 3022, 3025, 3030, 3038, 3052, 3058, 3061, 3065, 3069, 3075, 3080, 3080, 3114, 3178, 3193, 3216, 3221, 3534, 3567
Zero-point energy: 10.951 eV
Entropy at 298.15 K (vibrations below 60 cm^-1 counted as 60): 558.7 J/(mol K)
Rotational constants (GHz): 0.603, 0.183, 0.157

**OC[C@H](CC1CC1)C(F)(F)F, C7H11F3O**

Vibrational wavenumbers, cm⁻¹: 46, 59, 83, 127, 139, 215, 247, 286, 324, 333, 367, 397, 439, 534, 580, 631, 691, 780, 792, 830, 845, 891, 928, 953, 997, 1009, 1049, 1077, 1079, 1132, 1144, 1152, 1173, 1198, 1206, 1230, 1242, 1274, 1297, 1325, 1358, 1404, 1409, 1436, 1442, 1474, 1492, 1520, 1522, 3046, 3052, 3058, 3103, 3122, 3139, 3148, 3174, 3227, 3242, 3848
Zero-point energy: 4.855 eV
Entropy at 298.15 K (vibrations below 60 cm^-1 counted as 60): 439.2 J/(mol K)
Rotational constants (GHz): 1.691, 0.689, 0.588

**CS[C@@]1(C)CC[C@H](/C=N/O)CC1, C9H17NOS**

Vibrational wavenumbers, cm⁻¹: 46, 55, 64, 152, 171, 191, 192, 206, 232, 277, 287, 316, 356, 384, 395, 397, 430, 461, 471, 489, 626, 686, 742, 799, 824, 857, 908, 954, 956, 964, 972, 981, 991, 1006, 1019, 1040, 1109, 1114, 1142, 1159, 1196, 1210, 1263, 1277, 1287, 1297, 1332, 1336, 1353, 1360, 1380, 1384, 1398, 1413, 1447, 1476, 1484, 1486, 1492, 1493, 1507, 1509, 1516, 1704, 3024, 3026, 3028, 3031, 3040, 3046, 3047, 3076, 3078, 3082, 3085, 3097, 3111, 3122, 3136, 3141, 3847
Zero-point energy: 6.884 eV
Entropy at 298.15 K (vibrations below 60 cm^-1 counted as 60): 479.7 J/(mol K)
Rotational constants (GHz): 2.350, 0.331, 0.322

**C[C@H]1CCC[C@H]1S, C6H12S**

Vibrational wavenumbers, cm⁻¹: 99, 140, 194, 209, 248, 307, 335, 468, 571, 633, 725, 796, 817, 883, 904, 924, 938, 993, 1017, 1052, 1076, 1126, 1164, 1189, 1222, 1246, 1277, 1300, 1306, 1335, 1342, 1357, 1388, 1420, 1489, 1495, 1502, 1507, 1517, 2707, 3012, 3033, 3034, 3056, 3072, 3086, 3094, 3101, 3109, 3111, 3122
Zero-point energy: 4.590 eV
Entropy at 298.15 K (vibrations below 60 cm^-1 counted as 60): 363.0 J/(mol K)
Rotational constants (GHz): 2.489, 2.263, 1.515

**C=CC[C@H]1C[C@H]1c1ccc(N)cc1, C12H15N**

Vibrational wavenumbers, cm⁻¹: 21, 49, 77, 97, 154, 174, 231, 267, 303, 343, 380, 411, 416, 430, 484, 505, 574, 639, 645, 652, 708, 745, 812, 829, 835, 847, 857, 894, 932, 939, 947, 954, 972, 1020, 1029, 1033, 1066, 1074, 1101, 1118, 1139, 1147, 1181, 1195, 1201, 1247, 1278, 1304, 1308, 1325, 1328, 1354, 1400, 1427, 1457, 1465, 1483, 1501, 1563, 1630, 1658, 1676, 1693, 3026, 3071, 3138, 3143, 3149, 3152, 3160, 3163, 3171, 3180, 3195, 3232, 3232, 3564, 3665
Zero-point energy: 6.557 eV
Entropy at 298.15 K (vibrations below 60 cm^-1 counted as 60): 461.5 J/(mol K)
Rotational constants (GHz): 1.268, 0.493, 0.410

**N[C@]12NCC[C@H]1CC[C@H]2C=O, C8H14N2O**

Vibrational wavenumbers, cm⁻¹: 70, 95, 166, 178, 214, 277, 292, 352, 389, 427, 463, 534, 553, 592, 626, 668, 723, 836, 846, 878, 888, 918, 935, 954, 964, 983, 1043, 1044, 1066, 1084, 1094, 1105, 1154, 1180, 1206, 1222, 1232, 1251, 1278, 1290, 1306, 1323, 1334, 1348, 1360, 1370, 1394, 1421, 1448, 1490, 1496, 1506, 1530, 1654, 1763, 2923, 2948, 3015, 3045, 3050, 3051, 3081, 3095, 3097, 3109, 3114, 3476, 3548, 3566
Zero-point energy: 6.009 eV
Entropy at 298.15 K (vibrations below 60 cm^-1 counted as 60): 405.3 J/(mol K)
Rotational constants (GHz): 1.632, 1.100, 0.874